# Calculated electron affinities of radicals (gas phase, 298.15 K, machine-learned potential, ±0.5 kcal/mol)

radical,anion,electron affinity (kcal/mol)
[CH2]S(=O)C=CC,[CH2-]S(=O)C=CC,42.0
CC=Cc1ccc([NH])cc1,CC=Cc1ccc([NH-])cc1,40.0